**Interaction energies (computed, gas phase, molecules kept rigid in the shapes that they have in contact, zero with the same shapes far apart, ±0.004 eV)**

N[C@@H]1CSCS1 and c1cc[nH]c1 (pyrrole), N···H

distance (Å)  interaction energy (eV)
1.65          -0.150
1.85          -0.305
2.05          -0.340
2.25          -0.320
2.45          -0.280
2.75          -0.214
3.05          -0.157
3.55          -0.092
4.05          -0.055
5.05          -0.022
6.05          -0.010
8.05          -0.003

NCB(O)O and N (ammonia), H···N

distance (Å)  interaction energy (eV)
1.47          -0.144
1.67          -0.354
1.87          -0.400
2.07          -0.376
2.27          -0.328
2.57          -0.251
2.87          -0.187
3.37          -0.115
3.87          -0.074
4.87          -0.034
5.87          -0.017
7.87          -0.007

FC(F)C1=CC1 and CO (methanol), C···O

distance (Å)  interaction energy (eV)
2.71          -0.044
2.91          -0.151
3.11          -0.174
3.31          -0.162
3.51          -0.139
3.81          -0.105
4.11          -0.078
4.61          -0.048
5.11          -0.031
6.11          -0.015
7.11          -0.009
9.11          -0.004

C=C[C@@H]([SiH3])C=O and FC(F)F (fluoroform), O···C

distance (Å)  interaction energy (eV)
2.65          -0.088
2.85          -0.178
3.05          -0.198
3.25          -0.187
3.45          -0.165
3.75          -0.129
4.05          -0.099
4.55          -0.065
5.05          -0.043
6.05          -0.022
7.05          -0.013
9.05          -0.006

C[P@@H]C1CCC1 and CO (methanol), P···H

distance (Å)  interaction energy (eV)
2.11          -0.129
2.31          -0.215
2.51          -0.234
2.71          -0.223
2.91          -0.197
3.21          -0.155
3.51          -0.117
4.01          -0.072
4.51          -0.046
5.51          -0.020
6.51          -0.009
8.51          -0.003

O/N=C/Cl and Clc1ccccc1 (chlorobenzene), H···Cl

distance (Å)  interaction energy (eV)
1.98          -0.076
2.18          -0.188
2.38          -0.213
2.58          -0.200
2.78          -0.173
3.08          -0.131
3.38          -0.096
3.88          -0.057
4.38          -0.035
5.38          -0.015
6.38          -0.008
8.38          -0.003